# Tautomers, calculated (gas phase, 298.15 K, ±0.5 kcal/mol)

| tautomer A | tautomer B | ΔH (A to B) (kcal/mol) | ΔG (A to B) (kcal/mol) |
| --- | --- | --- | --- |
| O=C(C=CCF)CC1CC1 | OC(C=CCF)=CC1CC1 | 6.5 | 6.9 |